Bonds broken and formed (computed, gas phase, 298.15 K, bond dissociation enthalpies in kcal/mol, from a machine-learned potential, ±0.5 kcal/mol)

NCCC#CCS + O → OCC#CCS + CN
Broken: C-C in NCCC#CCS 72.0, O-H in O 118.6
Formed: C-O in OCC#CCS 80.3, C-H in CN 92.7
ΔH = 190.6 - 173.0 = 17.6 kcal/mol